Bond dissociation enthalpy by substituent, calculated (gas phase, 298.15 K, ±0.5 kcal/mol)

substituent	molecule	product	bond dissociation enthalpy (kcal/mol)
tert-butyl	CC(=O)Nc1ccc(C(C)(C)C)[nH]1	CC(=O)Nc1c[c]c(C(C)(C)C)[nH]1 + [H]	119.1
ethyl	CCc1ccc(NC(C)=O)[nH]1	CCc1[c]cc(NC(C)=O)[nH]1 + [H]	119.4
isopropyl	CC(=O)Nc1ccc(C(C)C)[nH]1	CC(=O)Nc1c[c]c(C(C)C)[nH]1 + [H]	119.4
H	CC(=O)Nc1ccc[nH]1	CC(=O)Nc1c[c]c[nH]1 + [H]	119.5
cyclopropyl	CC(=O)Nc1ccc(C2CC2)[nH]1	CC(=O)Nc1c[c]c(C2CC2)[nH]1 + [H]	119.5
amino	CC(=O)Nc1ccc(N)[nH]1	CC(=O)Nc1c[c]c(N)[nH]1 + [H]	119.6
formyl	CC(=O)Nc1ccc(C=O)[nH]1	CC(=O)Nc1c[c]c(C=O)[nH]1 + [H]	119.8
mercapto	CC(=O)Nc1ccc(S)[nH]1	CC(=O)Nc1c[c]c(S)[nH]1 + [H]	120.0
methoxycarbonyl	COC(=O)c1ccc(NC(C)=O)[nH]1	COC(=O)c1[c]cc(NC(C)=O)[nH]1 + [H]	120.3
carboxy	CC(=O)Nc1ccc(C(=O)O)[nH]1	CC(=O)Nc1c[c]c(C(=O)O)[nH]1 + [H]	120.4
bromo	CC(=O)Nc1ccc(Br)[nH]1	CC(=O)Nc1c[c]c(Br)[nH]1 + [H]	120.7
chloro	CC(=O)Nc1ccc(Cl)[nH]1	CC(=O)Nc1c[c]c(Cl)[nH]1 + [H]	120.8